**Computed deprotonation enthalpies (gas phase, 298.15 K, from a machine-learned potential, ±2 kJ/mol)**

CP(C)C1CCC2CCCC2NC1:

| ion formed | atom | deprotonation enthalpy (kJ/mol) |
| --- | --- | --- |
| CP(C)C1CCC2CCCC2[N-]C1 | N | 1605 |

C=CCCN(C)C(=O)CCN:

| ion formed | atom | deprotonation enthalpy (kJ/mol) |
| --- | --- | --- |
| C=CCCN(C)C(=O)[CH-]CN | C | 1548 |
| C=CCCN(C)C(=O)CC[NH-] | N | 1627 |

CC(=O)Oc1nc2ccc(S)cc2[nH]1:

| ion formed | atom | deprotonation enthalpy (kJ/mol) |
| --- | --- | --- |
| CC(=O)Oc1nc2ccc(S)cc2[n-]1 | N | 1372 |
| CC(=O)Oc1nc2ccc([S-])cc2[nH]1 | S | 1415 |
| [CH2-]C(=O)Oc1nc2ccc(S)cc2[nH]1 | C | 1439 |

CC(=O)CC(=O)Nc1cccc(C)c1:

| ion formed | atom | deprotonation enthalpy (kJ/mol) |
| --- | --- | --- |
| CC(=O)[CH-]C(=O)Nc1cccc(C)c1 | C | 1394 |
| CC(=O)CC(=O)[N-]c1cccc(C)c1 | N | 1435 |
| [CH2-]C(=O)CC(=O)Nc1cccc(C)c1 | C | 1449 |

N#CCCC(F)CC(=O)O:

| ion formed | atom | deprotonation enthalpy (kJ/mol) |
| --- | --- | --- |
| N#CCCC(F)CC(=O)[O-] | O | 1384 |
| N#CCCC(F)[CH-]C(=O)O | C | 1461 |
| N#C[CH-]CC(F)CC(=O)O | C | 1518 |